Molecules relaxed and distorted: computed positions (Å); atoms in the order of the SMILES, hydrogens last

## Cc1ccc(/C=C\C[S@](C)=O)cc1

Relaxed:
atom x y z
C1 -0.811 1.003 -4.052
C2 -0.171 0.415 -2.827
C3 0.422 -0.849 -2.871
C4 1.021 -1.394 -1.746
C5 1.029 -0.701 -0.529
C6 1.667 -1.326 0.642
C7 1.205 -1.370 1.899
C8 -0.093 -0.818 2.379
S9 0.164 0.638 3.443
C10 -1.577 0.902 3.799
O11 0.585 1.761 2.571
C12 0.457 0.572 -0.485
C13 -0.136 1.113 -1.623
H14 -1.597 0.350 -4.433
H15 -1.251 1.973 -3.837
H16 -0.080 1.132 -4.851
H17 0.418 -1.407 -3.799
H18 1.480 -2.372 -1.803
H19 2.599 -1.846 0.443
H20 1.807 -1.880 2.642
H21 -0.745 -0.507 1.563
H22 -0.611 -1.545 3.010
H23 -1.639 1.812 4.389
H24 -1.968 0.060 4.366
H25 -2.111 1.027 2.858
H26 0.504 1.152 0.427
H27 -0.567 2.105 -1.571

3.052 eV higher:
atom x y z
C1 -0.824 0.984 -4.091
C2 -0.208 0.388 -2.846
C3 0.480 -0.938 -2.791
C4 0.994 -1.428 -1.750
C5 1.163 -0.694 -0.570
C6 1.729 -1.383 0.590
C7 1.146 -1.265 1.769
C8 -0.100 -0.799 2.337
S9 0.058 0.608 3.378
C10 -1.603 0.883 3.822
O11 0.548 1.844 2.528
C12 0.537 0.554 -0.406
C13 -0.137 1.133 -1.660
H14 -1.655 0.566 -4.535
H15 -1.357 1.944 -3.831
H16 -0.045 1.224 -4.753
H17 0.364 -1.432 -3.813
H18 1.550 -2.329 -1.721
H19 2.656 -1.977 0.363
H20 1.837 -1.854 2.624
H21 -0.668 -0.379 1.461
H22 -0.573 -1.628 3.023
H23 -1.667 1.825 4.380
H24 -1.916 0.046 4.465
H25 -2.123 0.982 2.839
H26 0.465 1.295 0.420
H27 -0.466 2.091 -1.507

## C=C[C@H](Oc1ccccc1)S/C=C/C1CC1

3.884 eV higher:
atom x y z
C1 1.094 1.805 3.460
C2 0.788 0.569 3.057
C3 0.262 0.382 1.654
O4 0.181 1.547 0.986
C5 1.172 1.783 0.050
C6 1.020 2.824 -0.893
C7 1.897 3.370 -1.698
C8 3.247 2.848 -1.521
C9 3.470 1.928 -0.574
C10 2.466 1.318 0.244
S11 -1.396 -0.485 1.786
C12 -1.724 -0.869 0.205
C13 -2.117 -2.138 -0.037
C14 -2.518 -2.635 -1.360
C15 -3.878 -3.382 -1.655
C16 -2.489 -3.950 -1.723
H17 1.345 1.926 4.375
H18 0.783 2.646 2.760
H19 1.058 -0.309 3.631
H20 0.813 -0.414 1.144
H21 -0.003 3.242 -0.956
H22 1.761 4.108 -2.329
H23 4.173 3.236 -2.078
H24 4.486 1.510 -0.353
H25 2.950 0.631 0.914
H26 -1.464 -0.169 -0.609
H27 -2.325 -2.939 0.811
H28 -2.469 -1.966 -2.197
H29 -4.402 -3.468 -2.433
H30 -4.308 -3.603 -0.646
H31 -2.151 -4.400 -2.777
H32 -2.071 -4.774 -1.004

Relaxed:
atom x y z
C1 1.047 1.782 3.461
C2 0.848 0.561 2.973
C3 0.275 0.295 1.615
O4 0.143 1.462 0.824
C5 1.229 1.866 0.094
C6 0.971 2.859 -0.850
C7 2.000 3.342 -1.642
C8 3.292 2.838 -1.505
C9 3.540 1.856 -0.560
C10 2.518 1.366 0.252
S11 -1.374 -0.415 1.843
C12 -1.675 -0.953 0.200
C13 -2.191 -2.155 -0.074
C14 -2.569 -2.602 -1.422
C15 -3.797 -3.466 -1.585
C16 -2.438 -4.067 -1.761
H17 1.449 1.924 4.453
H18 0.815 2.660 2.875
H19 1.074 -0.321 3.561
H20 0.873 -0.443 1.077
H21 -0.039 3.233 -0.945
H22 1.792 4.112 -2.372
H23 4.092 3.214 -2.126
H24 4.540 1.463 -0.435
H25 2.741 0.627 1.006
H26 -1.494 -0.224 -0.581
H27 -2.361 -2.856 0.739
H28 -2.365 -1.901 -2.219
H29 -4.403 -3.307 -2.464
H30 -4.347 -3.711 -0.689
H31 -2.116 -4.322 -2.758
H32 -2.070 -4.718 -0.982

## C#C[SiH2]OC[N+](=O)[O-]

0.389 eV higher:
atom x y z
C1 1.045 0.618 2.351
C2 1.243 0.444 1.168
Si3 1.499 0.144 -0.610
O4 0.270 -0.822 -1.155
C5 -0.958 -0.965 -0.579
N6 -1.742 0.337 -0.595
O7 -1.170 1.283 -0.774
O8 -2.934 0.241 -0.370
H9 0.876 0.782 3.389
H10 2.719 -0.650 -0.805
H11 1.588 1.404 -1.349
H12 -1.567 -1.668 -1.136
H13 -0.920 -1.229 0.478

Relaxed:
atom x y z
C1 1.045 0.618 2.351
C2 1.243 0.444 1.168
Si3 1.499 0.144 -0.610
O4 0.270 -0.822 -1.155
C5 -0.958 -0.965 -0.579
N6 -1.742 0.337 -0.595
O7 -1.121 1.366 -0.790
O8 -2.934 0.241 -0.370
H9 0.876 0.782 3.389
H10 2.719 -0.650 -0.805
H11 1.588 1.404 -1.349
H12 -1.567 -1.668 -1.136
H13 -0.920 -1.229 0.478